**Calculated reaction energies (gas phase, 298.15 K, from a machine-learned potential, ±3 kJ/mol)**

| reaction | type | heat of reaction (kJ/mol) | Gibbs energy of reaction (kJ/mol) |
| --- | --- | --- | --- |
| CSC(C)O + ClCl = CSC(C)(O)Cl + Cl | chlorination of a saturated carbon | -132.9 | -128.4 |
| CSC(C)O = CSC(C)=O + [H][H] | loss of hydrogen from the alcohol | 29.8 | -9.3 |
| CSC(C)O + ClCl = CSC(O)CCl + Cl | chlorination of a saturated carbon | -113.8 | -111.5 |
| CSC(C)O + OO = CC(O)S(C)=O + O | oxidation of the sulfur atom with hydrogen peroxide | -224.1 | -215.5 |
| CSC(C)O + C = CC + CSCO | exchange of groups with methane | 27.8 | 24.0 |
| CSCC(O)CC(=O)O + C = CC(O)CC(=O)O + CSC | exchange of groups with methane | 13.2 | 4.9 |
| CSCC(O)CC(=O)O = CSCC(=O)CC(=O)O + [H][H] | loss of hydrogen from the alcohol | 73.6 | 34.2 |
| CSCC(O)CC(=O)O + CO = COC(=O)CC(O)CSC + O | esterification with methanol | -21.2 | -15.9 |
| CSCC(O)CC(=O)O + C = CC(=O)O + CSCC(C)O | exchange of groups with methane | 10.3 | -2.2 |
| CSCC(O)CC(=O)O + ClCl = CSCC(O)C(Cl)C(=O)O + Cl | chlorination of a saturated carbon | -101.4 | -98.8 |
| CSCC(O)CC(=O)O = CSCC(C)O + O=C=O | loss of carbon dioxide | -27.7 | -73.7 |
| CSCC(O)CC(=O)O + OO = CS(=O)CC(O)CC(=O)O + O | oxidation of the sulfur atom with hydrogen peroxide | -224.1 | -211.9 |
| CSCC(O)CC(=O)O = CSC=CCC(=O)O + O | loss of water | 50.6 | -0.1 |
| CSCC(O)c1ccco1 + ClCl = CSCC(O)(Cl)c1ccco1 + Cl | chlorination of a saturated carbon | -132.8 | -131.9 |
| CSCC(O)c1ccco1 + C = CSCCO + Cc1ccco1 | exchange of groups with methane | 21.8 | 8.3 |
| CSCC(O)c1ccco1 = CSC=Cc1ccco1 + O | loss of water | 29.1 | -21.7 |
| CSCC(O)c1ccco1 + OO = CS(=O)CC(O)c1ccco1 + O | oxidation of the sulfur atom with hydrogen peroxide | -219.7 | -214.7 |
| CSCC(O)c1ccco1 + O[N+](=O)[O-] = CSCC(O)c1occc1[N+](=O)[O-] + O | nitration of the aromatic ring with nitric acid | -112.1 | -105.6 |
| CSCC(O)c1ccco1 + ClCl = CSCC(O)c1cc(Cl)co1 + Cl | chlorination of the aromatic ring | -104.9 | -105.7 |
| CSCC(O)c1ccco1 + O[N+](=O)[O-] = CSCC(O)c1cc([N+](=O)[O-])co1 + O | nitration of the aromatic ring with nitric acid | -112.4 | -106.9 |
| CSCC(O)c1ccco1 + C = CCSC + OCc1ccco1 | exchange of groups with methane | 37.7 | 22.5 |
| CSCCO = CSCC=O + [H][H] | loss of hydrogen from the alcohol | 75.6 | 38.3 |
| CSCCO + C = CCO + CSC | exchange of groups with methane | 20.0 | 12.1 |
| CSCCO + ClCl = CSC(Cl)CO + Cl | chlorination of a saturated carbon | -122.4 | -119.3 |
| CSCCO + OO = CS(=O)CCO + O | oxidation of the sulfur atom with hydrogen peroxide | -222.9 | -214.8 |
| CSCCO + ClCl = CSCC(O)Cl + Cl | chlorination of a saturated carbon | -141.7 | -138.3 |
| CSCCO + C = CCSC + CO | exchange of groups with methane | 31.0 | 21.5 |
| C[Si](C)(C)C(O)CC1CCC1 = C[Si](C)(C)C=CC1CCC1 + O | loss of water | 16.7 | -30.3 |
| C[Si](C)(C)C(O)CC1CCC1 + ClCl = C[Si](C)(C)C(O)CC1(Cl)CCC1 + Cl | chlorination of a saturated carbon | -144.6 | -138.4 |
| C[Si](C)(C)C(O)CC1CCC1 + ClCl = C[Si](C)(CCl)C(O)CC1CCC1 + Cl | chlorination of a saturated carbon | -108.3 | -103.9 |
| C[Si](C)(C)C(O)CC1CCC1 + C = CCC1CCC1 + C[Si](C)(C)CO | exchange of groups with methane | 22.8 | 11.6 |
| C[Si](C)(C)C(O)CC1CCC1 + C = CC(O)[Si](C)(C)C + CC1CCC1 | exchange of groups with methane | 12.9 | 3.4 |
| C[Si](C)(C)C(O)CC1CCC1 + [H][H] = CCCCCC(O)[Si](C)(C)C | opening of the four-membered ring with hydrogen | -138.4 | -108.6 |
| C[Si](C)(C)C(O)CC1CCC1 = C[Si](C)(C)C(=O)CC1CCC1 + [H][H] | loss of hydrogen from the alcohol | 69.9 | 33.4 |
| C[Si](C)(C)C(O)CC1CCC1 + [H][H] = CCC(C)CC(O)[Si](C)(C)C | opening of the four-membered ring with hydrogen | -140.5 | -109.8 |
| C[Si](C)(C)C(O)CC1CO1 = C[Si](C)(C)C=CC1CO1 + O | loss of water | 25.3 | -24.3 |
| C[Si](C)(C)C(O)CC1CO1 + ClCl = C[Si](C)(CCl)C(O)CC1CO1 + Cl | chlorination of a saturated carbon | -108.8 | -106.4 |
| C[Si](C)(C)C(O)CC1CO1 + ClCl = C[Si](C)(C)C(O)CC1OC1Cl + Cl | chlorination of a saturated carbon | -126.5 | -126.3 |
| C[Si](C)(C)C(O)CC1CO1 + O = C[Si](C)(C)C(O)CC(O)CO | opening of the epoxide with water | -96.1 | -52.7 |
| C[Si](C)(C)C(O)CC1CO1 + C = CCC1CO1 + C[Si](C)(C)CO | exchange of groups with methane | 28.7 | 14.6 |
| C[Si](C)(C)C(O)CC1CO1 + C = CC(O)[Si](C)(C)C + CC1CO1 | exchange of groups with methane | 18.1 | 5.9 |
| C[Si](C)(C)C(O)CC1CO1 = C[Si](C)(C)C(=O)CC1CO1 + [H][H] | loss of hydrogen from the alcohol | 75.7 | 37.9 |